Computed bond dissociation enthalpy by substituent (isolated molecules, 298.15 K, ±0.5 kcal/mol)

substituent,molecule,product,bond dissociation enthalpy (kcal/mol)
acetamido,CC(=O)NCNc1cccc(O)c1,CC(=O)NCNc1cc[c]c(O)c1 + [H],113.9
H,CNc1cccc(O)c1,CNc1cc[c]c(O)c1 + [H],114.2
ethyl,CCCNc1cccc(O)c1,CCCNc1cc[c]c(O)c1 + [H],114.2
methylsulfonyl,CS(=O)(=O)CNc1cccc(O)c1,CS(=O)(=O)CNc1cc[c]c(O)c1 + [H],114.2
carboxy,O=C(O)CNc1cccc(O)c1,O=C(O)CNc1cc[c]c(O)c1 + [H],114.3
fluoro,Oc1cccc(NCF)c1,Oc1[c]ccc(NCF)c1 + [H],114.3
mercapto,Oc1cccc(NCS)c1,Oc1[c]ccc(NCS)c1 + [H],114.3
acetoxy,CC(=O)OCNc1cccc(O)c1,CC(=O)OCNc1cc[c]c(O)c1 + [H],114.3
chloro,Oc1cccc(NCCl)c1,Oc1[c]ccc(NCCl)c1 + [H],114.3
methylthio,CSCNc1cccc(O)c1,CSCNc1cc[c]c(O)c1 + [H],114.3
phenyl,Oc1cccc(NCc2ccccc2)c1,Oc1[c]ccc(NCc2ccccc2)c1 + [H],114.3
aminomethyl,NCCNc1cccc(O)c1,NCCNc1cc[c]c(O)c1 + [H],114.3
bromo,Oc1cccc(NCBr)c1,Oc1[c]ccc(NCBr)c1 + [H],114.3
hydroxy,OCNc1cccc(O)c1,OCNc1cc[c]c(O)c1 + [H],114.4
ethynyl,C#CCNc1cccc(O)c1,C#CCNc1cc[c]c(O)c1 + [H],114.4
cyclopropyl,Oc1cccc(NCC2CC2)c1,Oc1[c]ccc(NCC2CC2)c1 + [H],114.4
hydroxymethyl,OCCNc1cccc(O)c1,OCCNc1cc[c]c(O)c1 + [H],114.4
methyl,CCNc1cccc(O)c1,CCNc1cc[c]c(O)c1 + [H],114.4
methoxy,COCNc1cccc(O)c1,COCNc1cc[c]c(O)c1 + [H],114.4
benzyl,Oc1cccc(NCCc2ccccc2)c1,Oc1[c]ccc(NCCc2ccccc2)c1 + [H],114.4
dimethylamino,CN(C)CNc1cccc(O)c1,CN(C)CNc1cc[c]c(O)c1 + [H],114.4
tert-butyl,CC(C)(C)CNc1cccc(O)c1,CC(C)(C)CNc1cc[c]c(O)c1 + [H],114.4
vinyl,C=CCNc1cccc(O)c1,C=CCNc1cc[c]c(O)c1 + [H],114.4
nitro,O=[N+]([O-])CNc1cccc(O)c1,O=[N+]([O-])CNc1cc[c]c(O)c1 + [H],114.4
cyano,N#CCNc1cccc(O)c1,N#CCNc1cc[c]c(O)c1 + [H],114.4
isopropyl,CC(C)CNc1cccc(O)c1,CC(C)CNc1cc[c]c(O)c1 + [H],114.4
amino,NCNc1cccc(O)c1,NCNc1cc[c]c(O)c1 + [H],114.4
acetyl,CC(=O)CNc1cccc(O)c1,CC(=O)CNc1cc[c]c(O)c1 + [H],114.5
methoxycarbonyl,COC(=O)CNc1cccc(O)c1,COC(=O)CNc1cc[c]c(O)c1 + [H],114.5
carbamoyl,NC(=O)CNc1cccc(O)c1,NC(=O)CNc1cc[c]c(O)c1 + [H],114.5
formyl,O=CCNc1cccc(O)c1,O=CCNc1cc[c]c(O)c1 + [H],114.5
trifluoromethyl,Oc1cccc(NCC(F)(F)F)c1,Oc1[c]ccc(NCC(F)(F)F)c1 + [H],114.5

substituent,molecule,product,bond dissociation enthalpy (kcal/mol)
ethyl,CCCc1cccc(CC)c1,CCCc1c[c]cc(CC)c1 + [H],112.3
H,CCc1cccc(C)c1,CCc1c[c]cc(C)c1 + [H],112.3
methoxymethyl,CCc1cccc(CCOC)c1,CCc1c[c]cc(CCOC)c1 + [H],112.4
4-cyanophenyl,CCc1cccc(Cc2ccc(C#N)cc2)c1,CCc1c[c]cc(Cc2ccc(C#N)cc2)c1 + [H],112.5
hydroxy,CCc1cccc(CO)c1,CCc1c[c]cc(CO)c1 + [H],112.5
methylsulfinyl,CCc1cccc(CS(C)=O)c1,CCc1c[c]cc(CS(C)=O)c1 + [H],112.5
chloro,CCc1cccc(CCl)c1,CCc1c[c]cc(CCl)c1 + [H],112.7

substituent,molecule,product,bond dissociation enthalpy (kcal/mol)
H,O=CCC(=O)CF,[CH]=O + [CH2]C(=O)CF,75.5
fluoromethyl,O=C(CF)CC(=O)CF,O=[C]CF + [CH2]C(=O)CF,77.7
propargyl,C#CCC(=O)CC(=O)CF,C#CC[C]=O + [CH2]C(=O)CF,77.8
hydroxymethyl,O=C(CO)CC(=O)CF,O=[C]CO + [CH2]C(=O)CF,78.7
amino,NC(=O)CC(=O)CF,N[C]=O + [CH2]C(=O)CF,80.5
hydroxy,O=C(O)CC(=O)CF,O=[C]O + [CH2]C(=O)CF,84.5